# Reaction enthalpies from bond strengths (calculated, gas phase, 298.15 K, bond dissociation enthalpies in kcal/mol, from a machine-learned potential, ±0.6 kcal/mol)

c1cc2scnc2nn1 + CCl -> C + Clc1cnnc2ncsc12
Broken: H-C in c1cc2scnc2nn1 111.2, C-Cl in CCl 83.6
Formed: H-C in C 104.7, C-Cl in Clc1cnnc2ncsc12 94.1
ΔH = 194.8 - 198.8 = -4.0 kcal/mol

c1ccc(CC2CCCO2)nc1 + Cl -> ClCC1CCCO1 + c1ccncc1
Broken: C-C in c1ccc(CC2CCCO2)nc1 102.2, Cl-H in Cl 103.0
Formed: C-Cl in ClCC1CCCO1 86.3, C-H in c1ccncc1 107.3
ΔH = 205.2 - 193.6 = 11.6 kcal/mol

c1ccc(CCC2CCNC2)cc1 + F -> FCCc1ccccc1 + C1CCNC1
Broken: C-C in c1ccc(CCC2CCNC2)cc1 87.3, F-H in F 136.3
Formed: C-F in FCCc1ccccc1 113.5, C-H in C1CCNC1 97.3
ΔH = 223.6 - 210.8 = 12.8 kcal/mol